**Calculated electron affinities of radicals (isolated molecules, 298.15 K, from a machine-learned potential, ±2 kJ/mol)**

| radical | anion | electron affinity (kJ/mol) |
| --- | --- | --- |
| C#CC1CC[C](C(N)=O)C1 | C#CC1CC[C-](C(N)=O)C1 | 138.7 |
| C#CC1CCC(OC([CH2])=O)C1 | C#CC1CCC(OC([CH2-])=O)C1 | 183.9 |
| C#CC1CCC(C[O])C1 | C#CC1CCC(C[O-])C1 | 200.7 |
| [C]#CC1CCC(OC)C1 | [C-]#CC1CCC(OC)C1 | 287.1 |
| C#CC1CCC(C([NH])=O)C1 | C#CC1CCC(C([NH-])=O)C1 | 288.4 |
| [C]#CC1CCC(C=C)C1 | [C-]#CC1CCC(C=C)C1 | 291.6 |
| [C]#CC1CCC(OC(C)=O)C1 | [C-]#CC1CCC(OC(C)=O)C1 | 293.3 |
| [C]#CC1CCC(CO)C1 | [C-]#CC1CCC(CO)C1 | 319.3 |
| [C]#CC1CCC(C(N)=O)C1 | [C-]#CC1CCC(C(N)=O)C1 | 344.8 |